## Conformers, computed (isolated molecules, atoms numbered as in the SMILES, hydrogens last, machine-learned potential, ±0.4 kJ/mol)

### C=CC/C=C/[C@@H](CC(C)=O)OC=C

conformer: shape, ΔE (kJ/mol)
1: C1-C2-C3-C4 -9°; C2-C3-C4-C5 117°; C4-C5-C6-C7 -108°; C5-C6-C7-C8 -68°; C6-C7-C8-C9 172°, 0.00
2: C1-C2-C3-C4 16°; C2-C3-C4-C5 -112°; C4-C5-C6-C7 115°; C5-C6-C7-C8 -178°; C6-C7-C8-C9 -112°, 1.00
3: C1-C2-C3-C4 -118°; C2-C3-C4-C5 -117°; C4-C5-C6-C7 101°; C5-C6-C7-C8 -74°; C6-C7-C8-C9 159°, 1.34
4: C1-C2-C3-C4 -117°; C2-C3-C4-C5 12°; C4-C5-C6-C7 109°; C5-C6-C7-C8 -178°; C6-C7-C8-C9 -111°, 2.44
5: C1-C2-C3-C4 122°; C2-C3-C4-C5 -120°; C4-C5-C6-C7 -110°; C5-C6-C7-C8 -174°; C6-C7-C8-C9 -118°, 3.74

### C=CC/C=C\[C@@H](CC(C)=O)OC=C

1: C1-C2-C3-C4 119°; C2-C3-C4-C5 128°; C4-C5-C6-C7 108°; C5-C6-C7-C8 -73°; C6-C7-C8-C9 159°, 0.00
2: C1-C2-C3-C4 -12°; C2-C3-C4-C5 112°; C4-C5-C6-C7 107°; C5-C6-C7-C8 -79°; C6-C7-C8-C9 148°, 1.76
3: C1-C2-C3-C4 116°; C2-C3-C4-C5 122°; C4-C5-C6-C7 -77°; C5-C6-C7-C8 -65°; C6-C7-C8-C9 167°, 7.79
4: C1-C2-C3-C4 123°; C2-C3-C4-C5 -115°; C4-C5-C6-C7 -76°; C5-C6-C7-C8 -65°; C6-C7-C8-C9 168°, 8.02
5: C1-C2-C3-C4 -11°; C2-C3-C4-C5 99°; C4-C5-C6-C7 99°; C5-C6-C7-C8 -172°; C6-C7-C8-C9 -126°, 9.77

### CC(C)(c1c[nH]c(Cl)c1)[C@@H](N)S[C@H]1CCCSC1

1: C1-C2-C4-C5 132°; C1-C2-C10-N11 55°; C2-C10-N11-H29 -61°; C2-C10-S12-C13 -81°; C10-S12-C13-C14 138°; S12 on C13 equatorial, 0.00
2: C1-C2-C4-C5 128°; C1-C2-C10-N11 179°; C2-C10-N11-H29 -59°; C2-C10-S12-C13 104°; C10-S12-C13-C14 75°; S12 on C13 equatorial, 0.48
3: C1-C2-C4-C5 -36°; C1-C2-C10-N11 54°; C2-C10-N11-H29 48°; C2-C10-S12-C13 -91°; C10-S12-C13-C14 149°; S12 on C13 equatorial, 0.62
4: C1-C2-C4-C5 127°; C1-C2-C10-N11 -177°; C2-C10-N11-H29 -162°; C2-C10-S12-C13 -178°; C10-S12-C13-C14 172°; S12 on C13 equatorial, 2.12
5: C1-C2-C4-C5 122°; C1-C2-C10-N11 179°; C2-C10-N11-H29 -178°; C2-C10-S12-C13 101°; C10-S12-C13-C14 76°; S12 on C13 equatorial, 7.40

### O=CN1[C@@H](F)[C@@H](C(F)(F)F)[C@H](C(F)F)[C@@H]1C(=O)Nc1cnno1

1: O1-C2-N3-C4 173°; C4-C6-C7-F8 -169°; C6-C11-C12-F13 -171°; C11-C15-C16-O17 -79°; C15-C16-N18-C19 -175°, 0.00
2: O1-C2-N3-C4 -174°; C4-C6-C7-F8 -164°; C6-C11-C12-F13 82°; C11-C15-C16-O17 -16°; C15-C16-N18-C19 173°; hydrogen bond N18-H···O1 1.97 Å, 11.38
3: O1-C2-N3-C4 -9°; C4-C6-C7-F8 -168°; C6-C11-C12-F13 -172°; C11-C15-C16-O17 -88°; C15-C16-N18-C19 -175°, 13.37
4: O1-C2-N3-C4 -169°; C4-C6-C7-F8 171°; C6-C11-C12-F13 52°; C11-C15-C16-O17 28°; C15-C16-N18-C19 -177°; hydrogen bond N18-H···O1 1.76 Å, 15.54
5: O1-C2-N3-C4 13°; C4-C6-C7-F8 -41°; C6-C11-C12-F13 73°; C11-C15-C16-O17 80°; C15-C16-N18-C19 176°, 21.91

### O=CN1[C@@H](F)[C@H](C(F)(F)F)[C@@H](C(F)F)[C@@H]1C(=O)Nc1cnno1

1: O1-C2-N3-C4 -171°; C4-C6-C7-F8 63°; C6-C11-C12-F13 60°; C11-C15-C16-O17 12°; C15-C16-N18-C19 -179°; hydrogen bond N18-H···O1 1.83 Å, 0.00
2: O1-C2-N3-C4 -173°; C4-C6-C7-F8 -60°; C6-C11-C12-F13 57°; C11-C15-C16-O17 -9°; C15-C16-N18-C19 178°; hydrogen bond N18-H···O1 1.90 Å, 6.27
3: O1-C2-N3-C4 5°; C4-C6-C7-F8 59°; C6-C11-C12-F13 179°; C11-C15-C16-O17 -116°; C15-C16-N18-C19 180°, 18.40
4: O1-C2-N3-C4 -171°; C4-C6-C7-F8 -56°; C6-C11-C12-F13 -57°; C11-C15-C16-O17 11°; C15-C16-N18-C19 -179°; hydrogen bond N18-H···O1 1.81 Å, 19.05